Calculated enthalpies of isomers of C7H15N3O (isolated molecules, 298.15 K, ±0.009 eV)

isomer                 relative enthalpy (eV)
CN(C)CN(C)/C=C/C(N)=O  0.000
CN(C)CN(C)/C=C\C(N)=O  0.240